Bond lengths and angles (computed, gas phase, atoms numbered as in the SMILES, hydrogens last):

**N#Cc1ccc(C=C=CCC=O)cc1**

bond,length (Å)
N1#C2,1.158
C2-C3,1.433
C3:C4,1.394
C4:C5,1.387
C5:C6,1.396
C6-C7,1.471
C7=C8,1.313
C8=C9,1.305
C9-C10,1.501
C10-C11,1.511
C11=O12,1.205
C6:C13,1.400
C13:C14,1.383
C14:C3,1.399

angle,value (degrees)
N1-C2-C3,179.9
C2-C3-C4,120.0
C2-C3-C14,120.0
C4-C3-C14,120.1
C3-C4-C5,119.6
C4-C5-C6,120.8
C5-C6-C7,119.4
C5-C6-C13,119.1
C7-C6-C13,121.5
C6-C7-C8,123.2
C7-C8-C9,175.9
C8-C9-C10,122.9
C9-C10-C11,112.7
C10-C11-O12,124.4

**COC(=O)[C@@H]1C[C@H]1/C=C/Cl**

bond,length (Å)
C1-O2,1.432
O2-C3,1.342
C3=O4,1.207
C3-C5,1.478
C5-C6,1.510
C6-C7,1.487
C7-C8,1.479
C8=C9,1.329
C9-Cl10,1.726
C7-C5,1.521

angle,value (degrees)
C1-O2-C3,114.4
O2-C3-O4,123.7
O2-C3-C5,111.5
O4-C3-C5,124.8
C3-C5-C6,117.1
C3-C5-C7,116.4
C6-C5-C7,58.8
C5-C6-C7,61.0
C6-C7-C8,122.3
C6-C7-C5,60.3
C8-C7-C5,118.4
C7-C8-C9,123.3
C8-C9-Cl10,122.5

**COC(=O)[C@@H]1C[C@H]1/C=C\Cl**

bond,length (Å)
C1-O2,1.432
O2-C3,1.342
C3=O4,1.206
C3-C5,1.478
C5-C6,1.503
C6-C7,1.496
C7-C8,1.467
C8=C9,1.331
C9-Cl10,1.727
C7-C5,1.524

angle,value (degrees)
C1-O2-C3,114.2
O2-C3-O4,123.7
O2-C3-C5,111.5
O4-C3-C5,124.8
C3-C5-C6,117.1
C3-C5-C7,115.8
C6-C5-C7,59.2
C5-C6-C7,61.1
C6-C7-C8,119.4
C6-C7-C5,59.7
C8-C7-C5,117.5
C7-C8-C9,126.3
C8-C9-Cl10,123.5

**FC(F)(F)Oc1ccc([C@@H]2CO2)cc1**

bond,length (Å)
F1-C2,1.334
C2-F3,1.334
C2-F4,1.320
C2-O5,1.346
O5-C6,1.401
C6:C7,1.386
C7:C8,1.389
C8:C9,1.394
C9-C10,1.484
C10-C11,1.467
C11-O12,1.427
C9:C13,1.393
C13:C14,1.389
C14:C6,1.384
O12-C10,1.427

angle,value (degrees)
F1-C2-F3,106.9
F1-C2-F4,108.6
F1-C2-O5,112.5
F3-C2-F4,108.5
F3-C2-O5,112.5
F4-C2-O5,107.8
C2-O5-C6,116.0
O5-C6-C7,119.4
O5-C6-C14,118.7
C7-C6-C14,121.8
C6-C7-C8,118.9
C7-C8-C9,120.4
C8-C9-C10,120.6
C8-C9-C13,119.5

**C=CCCC(=O)Cc1ccc(F)cc1**

bond,length (Å)
C1=C2,1.332
C2-C3,1.498
C3-C4,1.525
C4-C5,1.512
C5=O6,1.211
C5-C7,1.518
C7-C8,1.510
C8:C9,1.396
C9:C10,1.389
C10:C11,1.384
C11-F12,1.343
C11:C13,1.381
C13:C14,1.392
C14:C8,1.393

angle,value (degrees)
C1-C2-C3,124.1
C2-C3-C4,111.9
C3-C4-C5,113.6
C4-C5-O6,122.5
C4-C5-C7,116.3
O6-C5-C7,121.2
C5-C7-C8,109.0
C7-C8-C9,119.8
C7-C8-C14,121.3
C9-C8-C14,118.9
C8-C9-C10,120.9
C9-C10-C11,118.5
C10-C11-F12,118.8
C10-C11-C13,122.3